Calculated bond strengths (isolated molecules, 298.15 K, ±0.5 kcal/mol)

**C#CC=C=CN**

bond	radicals formed	bond dissociation enthalpy (kcal/mol)
C-N	[CH]=C=CC#C + amino radical ([NH2])	72.7
C-H	C#C[C]=C=CN + hydrogen atom ([H])	78.3
C-H	C#CC=C=[C]N + hydrogen atom ([H])	84.0
N-H	C#CC=C=C[NH] + hydrogen atom ([H])	89.1
C-C	[C]#C + [CH]=C=CN	110.5
C-H	[C]#CC=C=CN + hydrogen atom ([H])	130.5

**CSc1csc(CN)n1**

bond	radicals formed	bond dissociation enthalpy (kcal/mol)
C-S	methyl radical ([CH3]) + NCc1nc([S])cs1	66.9
C-N	[CH2]c1nc(SC)cs1 + amino radical ([NH2])	71.3
C-H	CSc1csc([CH]N)n1 + hydrogen atom ([H])	76.3
C-S	C[S] + NCc1n[c]cs1	88.4
C-H	[CH2]Sc1csc(CN)n1 + hydrogen atom ([H])	95.0
C-C	CSc1cs[c]n1 + [CH2]N	96.6
N-H	CSc1csc(C[NH])n1 + hydrogen atom ([H])	100.8
C-H	CSc1[c]sc(CN)n1 + hydrogen atom ([H])	118.4

**C1=CCN(C2CC2)C=C1**

bond	radicals formed	bond dissociation enthalpy (kcal/mol)
C-H	[CH]1C=CC=CN1C1CC1 + hydrogen atom ([H])	68.8
C-N	C1=CC[N]C=C1 + [CH]1CC1	71.9
C-H	C1=CCN([C]2CC2)C=C1 + hydrogen atom ([H])	98.3
C-H	[C]1=CC=CCN1C1CC1 + hydrogen atom ([H])	109.2
C-H	[CH]1CC1N1C=CC=CC1 + hydrogen atom ([H])	109.4
C-H	[C]1=CCN(C2CC2)C=C1 + hydrogen atom ([H])	111.2
C-H	[C]1=CC=CN(C2CC2)C1 + hydrogen atom ([H])	112.0
C-H	[C]1=CN(C2CC2)CC=C1 + hydrogen atom ([H])	115.4

**CCNC(=O)CBr**

bond	radicals formed	bond dissociation enthalpy (kcal/mol)
C-Br	[CH2]C(=O)NCC + bromine atom ([Br])	66.7
C-C	methyl radical ([CH3]) + [CH2]NC(=O)CBr	83.9
C-C	CCN[C]=O + [CH2]Br	86.8
C-H	C[CH]NC(=O)CBr + hydrogen atom ([H])	93.0
C-H	CCNC(=O)[CH]Br + hydrogen atom ([H])	94.5
C-N	CC[NH] + O=[C]CBr	97.9
C-N	ethyl radical ([CH2]C) + [NH]C(=O)CBr	98.3
C-H	[CH2]CNC(=O)CBr + hydrogen atom ([H])	102.4
N-H	CC[N]C(=O)CBr + hydrogen atom ([H])	109.1